Computed bond lengths and angles (isolated molecules, atoms numbered as in the SMILES, hydrogens last):

C#CC[C@@H](N)O

bond,length (Å)
C1#C2,1.206
C2-C3,1.462
C3-C4,1.530
C4-N5,1.437
C4-O6,1.420
C1-H7,1.062
C3-H8,1.089
C3-H9,1.089
C4-H10,1.088
N5-H11,1.013
N5-H12,1.011
O6-H13,0.963

angle,value (degrees)
C1-C2-C3,176.2
C2-C3-C4,110.7
C3-C4-N5,109.6
C3-C4-O6,110.6
N5-C4-O6,114.9

COC(=O)[C@@H](O)[C@@H](O)C[C@@H]1CO1

bond,length (Å)
C1-O2,1.434
O2-C3,1.341
C3=O4,1.202
C3-C5,1.514
C5-O6,1.401
C5-C7,1.539
C7-O8,1.413
C7-C9,1.533
C9-C10,1.501
C10-C11,1.462
C11-O12,1.430
O12-C10,1.436
C1-H13,1.087
C1-H14,1.083
C1-H15,1.087
C5-H16,1.090
O6-H17,0.968
C7-H18,1.090
O8-H19,0.965
C9-H20,1.093
C9-H21,1.092
C10-H22,1.083
C11-H23,1.082
C11-H24,1.083

angle,value (degrees)
C1-O2-C3,114.4
O2-C3-O4,124.3
O2-C3-C5,110.7
O4-C3-C5,124.9
C3-C5-O6,111.7
C3-C5-C7,111.3
O6-C5-C7,111.7
C5-C7-O8,108.2
C5-C7-C9,115.0
O8-C7-C9,111.1
C7-C9-C10,115.1
C9-C10-C11,121.1
C9-C10-O12,117.3
C11-C10-O12,59.1

COC(=O)[C@@H](O)[C@H](O)C[C@@H]1CO1

bond,length (Å)
C1-O2,1.435
O2-C3,1.330
C3=O4,1.206
C3-C5,1.516
C5-O6,1.403
C5-C7,1.532
C7-O8,1.412
C7-C9,1.528
C9-C10,1.506
C10-C11,1.461
C11-O12,1.432
O12-C10,1.440
C1-H13,1.083
C1-H14,1.086
C1-H15,1.086
C5-H16,1.095
O6-H17,0.966
C7-H18,1.092
O8-H19,0.964
C9-H20,1.091
C9-H21,1.093
C10-H22,1.081
C11-H23,1.082
C11-H24,1.083

angle,value (degrees)
C1-O2-C3,114.5
O2-C3-O4,124.7
O2-C3-C5,112.6
O4-C3-C5,122.7
C3-C5-O6,108.7
C3-C5-C7,109.3
O6-C5-C7,112.3
C5-C7-O8,110.4
C5-C7-C9,113.6
O8-C7-C9,111.8
C7-C9-C10,115.1
C9-C10-C11,120.7
C9-C10-O12,115.3
C11-C10-O12,59.1

CC(=O)OCOc1cccc(C=O)c1

bond,length (Å)
C1-C2,1.496
C2=O3,1.199
C2-O4,1.364
O4-C5,1.417
C5-O6,1.395
O6-C7,1.367
C7:C8,1.399
C8:C9,1.384
C9:C10,1.394
C10:C11,1.388
C11-C12,1.478
C12=O13,1.210
C11:C14,1.398
C14:C7,1.386
C1-H15,1.084
C1-H16,1.088
C1-H17,1.088
C5-H18,1.084
C5-H19,1.088
C8-H20,1.080
C9-H21,1.080
C10-H22,1.082
C12-H23,1.104
C14-H24,1.079

angle,value (degrees)
C1-C2-O3,126.4
C1-C2-O4,110.2
O3-C2-O4,123.4
C2-O4-C5,115.6
O4-C5-O6,111.7
C5-O6-C7,117.6
O6-C7-C8,115.0
O6-C7-C14,124.6
C8-C7-C14,120.4
C7-C8-C9,120.2
C8-C9-C10,120.0
C9-C10-C11,119.4
C10-C11-C12,119.2
C10-C11-C14,121.2

CC(=O)Nc1ccccc1C(=O)Cc1ccc(C(C)C)cn1

bond,length (Å)
C1-C2,1.510
C2=O3,1.216
C2-N4,1.372
N4-C5,1.392
C5:C6,1.400
C6:C7,1.386
C7:C8,1.391
C8:C9,1.383
C9:C10,1.403
C10-C11,1.480
C11=O12,1.228
C11-C13,1.520
C13-C14,1.510
C14:C15,1.395
C15:C16,1.384
C16:C17,1.395
C17-C18,1.508
C18-C19,1.528
C18-C20,1.528
C17:C21,1.391
C21:N22,1.337
C10:C5,1.420
N22:C14,1.333
C1-H23,1.088
C1-H24,1.087
C1-H25,1.087
N4-H26,1.013
C6-H27,1.076
C7-H28,1.081
C8-H29,1.080
C9-H30,1.080
C13-H31,1.089
C13-H32,1.086
C15-H33,1.082
C16-H34,1.082
C18-H35,1.093
C19-H36,1.089
C19-H37,1.090
C19-H38,1.091
C20-H39,1.090
C20-H40,1.089
C20-H41,1.091
C21-H42,1.084

angle,value (degrees)
C1-C2-O3,121.5
C1-C2-N4,113.6
O3-C2-N4,124.9
C2-N4-C5,128.7
N4-C5-C6,122.0
N4-C5-C10,118.7
C6-C5-C10,119.3
C5-C6-C7,120.2
C6-C7-C8,121.2
C7-C8-C9,119.1
C8-C9-C10,121.5
C9-C10-C11,118.8
C9-C10-C5,118.7
C11-C10-C5,122.4

C[Si](C)(C)[C@@H]1[C@@H](Br)[C@@H]2CCCCC[C@H]2N1C(F)F

bond,length (Å)
C1-Si2,1.871
Si2-C3,1.865
Si2-C4,1.867
Si2-C5,1.910
C5-C6,1.531
C6-Br7,1.945
C6-C8,1.523
C8-C9,1.519
C9-C10,1.528
C10-C11,1.532
C11-C12,1.535
C12-C13,1.535
C13-C14,1.519
C14-N15,1.491
N15-C16,1.396
C16-F17,1.354
C16-F18,1.390
N15-C5,1.478
C14-C8,1.538
C1-H19,1.091
C1-H20,1.092
C1-H21,1.089
C3-H22,1.091
C3-H23,1.092
C3-H24,1.088
C4-H25,1.092
C4-H26,1.092
C4-H27,1.089
C5-H28,1.099
C6-H29,1.088
C8-H30,1.095
C9-H31,1.094
C9-H32,1.093
C10-H33,1.094
C10-H34,1.092
C11-H35,1.094
C11-H36,1.091
C12-H37,1.091
C12-H38,1.093
C13-H39,1.092
C13-H40,1.091
C14-H41,1.090
C16-H42,1.085

angle,value (degrees)
C1-Si2-C3,107.1
C1-Si2-C4,112.1
C1-Si2-C5,108.2
C3-Si2-C4,109.3
C3-Si2-C5,108.5
C4-Si2-C5,111.5
Si2-C5-C6,119.9
Si2-C5-N15,118.4
C6-C5-N15,101.3
C5-C6-Br7,114.3
C5-C6-C8,102.7
Br7-C6-C8,111.2
C6-C8-C9,115.6
C6-C8-C14,102.8